Calculated reaction enthalpies from bond strengths (isolated molecules, 298.15 K, bond dissociation enthalpies in kcal/mol, ±0.5 kcal/mol)

CS(=O)(=O)c1cscc1C#N + O -> CS(=O)(=O)c1cscc1O + C#N: ΔH 10.3 kcal/mol
  broken: C-C in CS(=O)(=O)c1cscc1C#N 134.9, O-H in O 118.6
  formed: C-O in CS(=O)(=O)c1cscc1O 116.9, C-H in C#N 126.3